**Heats of reaction (computed, gas phase, 298.15 K, from a machine-learned potential, ±0.6 kcal/mol)**

reaction: type | ΔH (kcal/mol) | Gibbs energy of reaction (kcal/mol) | log10 K
- CC(=O)CON=O + water (O) → CC(=O)CO + O=NO: hydrolysis of the nitrite | 1.2 | 0.2 | -0.1
- CC(=O)CON=O + chlorine (ClCl) → O=NOCC(=O)CCl + hydrogen chloride (Cl): chlorination of a saturated carbon | -23.8 | -23.2 | 17.0
- N#Cc1ccc(O)cc1 + nitric acid (O[N+](=O)[O-]) → N#Cc1ccc(O)cc1[N+](=O)[O-] + water (O): nitration of the aromatic ring with nitric acid | -23.3 | -21.8 | 16.0
- N#Cc1ccc(O)cc1 + chlorine (ClCl) → N#Cc1ccc(O)cc1Cl + hydrogen chloride (Cl): chlorination of the aromatic ring | -27.0 | -26.5 | 19.4
- C#CCC(C)(O)OC → C#CCC(=C)OC + water (O): loss of water | 16.3 | 4.9 | -3.6
- C#CCC(C)(O)OC → C#CC=C(C)OC + water (O): loss of water | 10.9 | -0.7 | 0.5
- CC(=O)OC1OC1Br + methane (C) → ethane (CC) + O=COC1OC1Br: exchange of groups with methane | 11.9 | 11.9 | -8.7
- CC(=O)OC1OC1Br + chlorine (ClCl) → CC(=O)OC1OC1(Cl)Br + hydrogen chloride (Cl): chlorination of a saturated carbon | -25.4 | -24.6 | 18.0
- Fc1nnnn1CCl + water (O) → OCn1nnnc1F + hydrogen chloride (Cl): exchange of chlorine for hydroxyl | -0.5 | -0.1 | 0.0
- Fc1nnnn1CCl + chlorine (ClCl) → Fc1nnnn1C(Cl)Cl + hydrogen chloride (Cl): chlorination of a saturated carbon | -22.2 | -21.3 | 15.6
- N#CC1CCC(S)C1 + methane (C) → hydrogen cyanide (C#N) + CC1CCC(S)C1: exchange of groups with methane | 9.5 | 9.2 | -6.7
- N#CC1CCC(S)C1 + water (O) → NC(=O)C1CCC(S)C1: addition of water to the C≡N bond | -18.0 | -6.2 | 4.5
- NCC(N)C(=O)O + chlorine (ClCl) → NCC(N)(Cl)C(=O)O + hydrogen chloride (Cl): chlorination of a saturated carbon | -30.2 | -29.6 | 21.7
- NCC(N)C(=O)O + methanol (CO) → COC(=O)C(N)CN + water (O): esterification with methanol | -3.0 | -2.6 | 1.9
- C#CC=CC(=O)O + water (O) → C#CCC(O)C(=O)O: addition of water to the C=C bond | -7.5 | 3.7 | -2.7
- C#CC=CC(=O)O + methylamine (CN) → C#CC=CC(=O)NC + water (O): condensation of the acid with methylamine | -7.1 | -6.9 | 5.0
- CCC(=O)OO + methane (C) → ethane (CC) + peracetic acid (CC(=O)OO): exchange of groups with methane | 2.5 | 1.3 | -1.0
- CCC(=O)OO + hydrogen ([H][H]) → propionic acid (CCC(=O)O) + water (O): reduction of the hydroperoxide with hydrogen | -78.4 | -81.0 | 59.4
- CCC(C)CCCN + methane (C) → CCC(C)C + CCCN: exchange of groups with methane | 1.9 | 0.0 | -0.0
- CCC(C)CCCN + chlorine (ClCl) → CCC(C)CCC(N)Cl + hydrogen chloride (Cl): chlorination of a saturated carbon | -37.0 | -35.5 | 26.0
- N#CCOC(=O)CC=O + methylamine (CN) → CN=CCC(=O)OCC#N + water (O): imine formation with methylamine | -6.6 | -5.3 | 3.9
- N#CCOC(=O)CC=O + chlorine (ClCl) → N#CCOC(=O)C(Cl)C=O + hydrogen chloride (Cl): chlorination of a saturated carbon | -22.5 | -21.9 | 16.1
- C=CC(C=O)C(N)=O + hydrogen bromide (Br) → CC(Br)C(C=O)C(N)=O: addition of hydrogen bromide to the C=C bond | -20.0 | -8.9 | 6.5
- C=CC(C=O)C(N)=O + methanol (CO) → C=CC(C(N)=O)C(O)OC: addition of methanol to the carbonyl group | -16.0 | -2.9 | 2.1